Proton affinities of NC12CCCC1OCC2, calculated (gas phase, 298.15 K, machine-learned potential, ±0.02 eV)

ion formed	atom	proton affinity (eV)
[NH3+]C12CCCC1OCC2	N	9.524
NC12CCCC1[OH+]CC2	O	8.730